# Conformers, computed (gas phase, atoms numbered as in the SMILES, hydrogens last, ±0.1 kcal/mol)

## CC(=O)C[C@H]1CC[C@@H]1CCO

conformer	shape	ΔE (kcal/mol)
1	C1-C2-C4-C5 -82°; C2-C4-C5-C6 -176°; C7-C8-C9-C10 -176°; C8-C9-C10-O11 -60°; C9-C10-O11-H27 97°; hydrogen bond O11-H···O3 1.98 Å	0.00
2	C1-C2-C4-C5 173°; C2-C4-C5-C6 -178°; C7-C8-C9-C10 70°; C8-C9-C10-O11 63°; C9-C10-O11-H27 63°	1.60
3	C1-C2-C4-C5 -175°; C2-C4-C5-C6 71°; C7-C8-C9-C10 69°; C8-C9-C10-O11 64°; C9-C10-O11-H27 -179°	1.79
4	C1-C2-C4-C5 -176°; C2-C4-C5-C6 71°; C7-C8-C9-C10 65°; C8-C9-C10-O11 64°; C9-C10-O11-H27 -69°	2.14
5	C1-C2-C4-C5 -83°; C2-C4-C5-C6 -169°; C7-C8-C9-C10 68°; C8-C9-C10-O11 -177°; C9-C10-O11-H27 -62°	2.22

## CC(=O)C[C@H]1CC[C@H]1CF

conformer	shape	ΔE (kcal/mol)
1	C1-C2-C4-C5 167°; C2-C4-C5-C6 -172°; C7-C8-C9-F10 52°	0.00
2	C1-C2-C4-C5 169°; C2-C4-C5-C6 -171°; C7-C8-C9-F10 53°	0.05
3	C1-C2-C4-C5 -173°; C2-C4-C5-C6 -175°; C7-C8-C9-F10 47°	0.35
4	C1-C2-C4-C5 -179°; C2-C4-C5-C6 70°; C7-C8-C9-F10 171°	1.13
5	C1-C2-C4-C5 178°; C2-C4-C5-C6 76°; C7-C8-C9-F10 172°	1.70

## CC(=O)C[C@H]1CC[C@@H]1CF

conformer	shape	ΔE (kcal/mol)
1	C1-C2-C4-C5 177°; C2-C4-C5-C6 -178°; C7-C8-C9-F10 63°	0.00
2	C1-C2-C4-C5 -85°; C2-C4-C5-C6 -170°; C7-C8-C9-F10 -54°	0.01
3	C1-C2-C4-C5 180°; C2-C4-C5-C6 70°; C7-C8-C9-F10 -172°	0.18
4	C1-C2-C4-C5 -169°; C2-C4-C5-C6 71°; C7-C8-C9-F10 -172°	0.21
5	C1-C2-C4-C5 -178°; C2-C4-C5-C6 -171°; C7-C8-C9-F10 -49°	0.73

## CC(=O)C[C@H]1CC[C@@H]1CN

conformer	shape	ΔE (kcal/mol)
1	C1-C2-C4-C5 163°; C2-C4-C5-C6 171°; C7-C8-C9-N10 -178°; C8-C9-N10-H24 76°; hydrogen bond N10-H···O3 2.16 Å	0.00
2	C1-C2-C4-C5 -80°; C2-C4-C5-C6 -167°; C7-C8-C9-N10 -163°; C8-C9-N10-H24 -177°	0.57
3	C1-C2-C4-C5 173°; C2-C4-C5-C6 171°; C7-C8-C9-N10 -179°; C8-C9-N10-H24 -58°; hydrogen bond N10-H···O3 2.16 Å	1.11
4	C1-C2-C4-C5 179°; C2-C4-C5-C6 71°; C7-C8-C9-N10 -172°; C8-C9-N10-H24 175°	1.26
5	C1-C2-C4-C5 -176°; C2-C4-C5-C6 70°; C7-C8-C9-N10 71°; C8-C9-N10-H24 -179°	1.75

## CC(=O)C[C@H]1CC[C@H]1Cl

conformer	shape	ΔE (kcal/mol)
1	C1-C2-C4-C5 167°; C2-C4-C5-C6 -173°	0.00
2	C1-C2-C4-C5 -179°; C2-C4-C5-C6 76°	0.32
3	C1-C2-C4-C5 -172°; C2-C4-C5-C6 70°	0.96
4	C1-C2-C4-C5 87°; C2-C4-C5-C6 73°	1.15

## CC(=O)C[C@H]1CC[C@@H]1Cl

conformer	shape	ΔE (kcal/mol)
1	C1-C2-C4-C5 179°; C2-C4-C5-C6 71°	0.00
2	C1-C2-C4-C5 179°; C2-C4-C5-C6 -53°	0.50
3	C1-C2-C4-C5 86°; C2-C4-C5-C6 68°	0.88
4	C1-C2-C4-C5 -65°; C2-C4-C5-C6 -164°	0.96
5	C1-C2-C4-C5 111°; C2-C4-C5-C6 -41°	1.27